# Computed enthalpies of isomers (gas phase, 298.15 K)

## C6H14BNO3 (±0.9 kJ/mol)

| isomer | enthalpy above the lowest of these (kJ/mol) |
| --- | --- |
| CCC/C(=N\CB(O)O)OC | 0 |
| CCC/C(=N/CB(O)O)OC | 20 |

## C17H17N (±1.2 kJ/mol)

| isomer | enthalpy above the lowest of these (kJ/mol) |
| --- | --- |
| C(=C\C1CCC1)/c1cccc(-c2ccncc2)c1 | 0 |
| C(=C/C1CCC1)/c1cccc(-c2ccncc2)c1 | 5 |

## C13H13N5O3S2 (±4 kJ/mol)

| isomer | enthalpy above the lowest of these (kJ/mol) |
| --- | --- |
| CS(=O)(=O)c1[nH]cnc1Cc1ccsc1NC(=O)c1cc[nH]n1 | 0 |
| O=C(Oc1nnns1)c1ncsc1CCCCCc1cocn1 | 131 |
| O[C@@H](COCc1cnsc1)[C@@H](/N=N/c1ccoc1)c1ncsn1 | 255 |

## C11H15NO (±1 kJ/mol)

| isomer | enthalpy above the lowest of these (kJ/mol) |
| --- | --- |
| C=CC[C@H]1C=C[C@@H](NC(C)=O)C=C1 | 0 |
| C=CC[C@H]1C=C[C@H](NC(C)=O)C=C1 | 1 |

## C7H12ClN5O (±1 kJ/mol)

| isomer | enthalpy above the lowest of these (kJ/mol) |
| --- | --- |
| CN(C)c1[nH]c(NN)c(/C=N/O)c1Cl | 0 |
| CN(C)c1[nH]c(NN)c(/C=N\O)c1Cl | 5 |

## C14H24O4S (±1.2 kJ/mol)

| isomer | enthalpy above the lowest of these (kJ/mol) |
| --- | --- |
| CS(=O)(=O)[C@@H]1C[C@@H](O[C@]23CCCCC[C@H]2C3)CCO1 | 0 |
| CS(=O)(=O)[C@@H]1C[C@@H](O[C@@]23CCCCC[C@@H]2C3)CCO1 | 8 |
| CS(=O)(=O)[C@@H]1C[C@@H](O[C@@]23CCCCC[C@H]2C3)CCO1 | 48 |
| CS(=O)(=O)[C@@H]1C[C@@H](O[C@]23CCCCC[C@@H]2C3)CCO1 | 49 |